**Conformers, calculated (isolated molecules, atoms numbered as in the SMILES, hydrogens last, machine-learned potential, ±0.1 kcal/mol)**

O[C@H]1CCCCC[C@@H]([C@H](O)NCC2CNCNC2)C1

conformer: shape, energy above the lowest (kcal/mol)
1: H20-O1-C2-C3 -179°; C7-C8-C9-O10 -171°; C8-C9-O10-H34 -89°; C8-C9-N11-C12 180°; C9-N11-C12-C13 -111°; C12 on C13 axial; hydrogen bond O10-H···N15 1.92 Å; hydrogen bond N11-H···N17 2.11 Å, 0.00
2: H20-O1-C2-C3 -50°; C7-C8-C9-O10 -161°; C8-C9-O10-H34 -55°; C8-C9-N11-C12 -170°; C9-N11-C12-C13 83°; C12 on C13 equatorial, 0.03
3: H20-O1-C2-C3 46°; C7-C8-C9-O10 -172°; C8-C9-O10-H34 60°; C8-C9-N11-C12 -174°; C9-N11-C12-C13 174°; C12 on C13 equatorial, 0.77
4: H20-O1-C2-C3 177°; C7-C8-C9-O10 -49°; C8-C9-O10-H34 174°; C8-C9-N11-C12 -175°; C9-N11-C12-C13 169°; C12 on C13 equatorial, 2.13
5: H20-O1-C2-C3 45°; C7-C8-C9-O10 -50°; C8-C9-O10-H34 -118°; C8-C9-N11-C12 -119°; C9-N11-C12-C13 -88°; C12 on C13 equatorial, 3.96

O[C@H]1CCCCC[C@@H]([C@@H](O)NCC2CNCNC2)C1

1: H20-O1-C2-C3 57°; C7-C8-C9-O10 177°; C8-C9-O10-H34 58°; C8-C9-N11-C12 -178°; C9-N11-C12-C13 -69°; C12 on C13 equatorial, 0.00
2: H20-O1-C2-C3 56°; C7-C8-C9-O10 -64°; C8-C9-O10-H34 -172°; C8-C9-N11-C12 172°; C9-N11-C12-C13 -78°; C12 on C13 equatorial, 0.78
3: H20-O1-C2-C3 -63°; C7-C8-C9-O10 -177°; C8-C9-O10-H34 -52°; C8-C9-N11-C12 162°; C9-N11-C12-C13 65°; C12 on C13 equatorial, 1.09
4: H20-O1-C2-C3 -66°; C7-C8-C9-O10 67°; C8-C9-O10-H34 -168°; C8-C9-N11-C12 174°; C9-N11-C12-C13 -175°; C12 on C13 equatorial, 1.24
5: H20-O1-C2-C3 -67°; C7-C8-C9-O10 66°; C8-C9-O10-H34 -172°; C8-C9-N11-C12 174°; C9-N11-C12-C13 -171°; C12 on C13 equatorial, 3.73

O[C@H]1CCCCN1C(F)(F)F

1: H12-O1-C2-C3 178°; C6-N7-C8-F9 -52°; O1 on C2 axial; C8 on N7 equatorial, 0.00
2: H12-O1-C2-C3 64°; C6-N7-C8-F9 178°; O1 on C2 axial; C8 on N7 equatorial, 2.67
3: H12-O1-C2-C3 -64°; C6-N7-C8-F9 43°; O1 on C2 equatorial; C8 on N7 equatorial, 4.53
4: H12-O1-C2-C3 175°; C6-N7-C8-F9 53°; O1 on C2 equatorial; C8 on N7 equatorial, 4.93
5: H12-O1-C2-C3 -178°; C6-N7-C8-F9 82°; O1 on C2 equatorial; C8 on N7 axial, 6.09

O[C@H]1CCCCN[C@H]1C#C[C@@H]1CCCCCN(C(F)(F)F)C1

1: H23-O1-C2-C3 -86°; C16-N17-C18-F19 70°; hydrogen bond O1-H···N7 2.10 Å, 0.00
2: H23-O1-C2-C3 -72°; C16-N17-C18-F19 -52°, 2.66
3: H23-O1-C2-C3 -103°; C16-N17-C18-F19 -174°; hydrogen bond O1-H···N7 1.97 Å, 2.83